Enthalpies of homolysis (computed, isolated molecules, 298.15 K, from a machine-learned potential, ±0.03 eV):

COC(=O)c1ccc2cccc(O)c2c1:

bond: radicals formed | enthalpy of homolysis (eV)
- O-H: COC(=O)c1ccc2cccc([O])c2c1 + hydrogen atom, [H] | 3.560
- C-O: methyl radical, [CH3] + [O]C(=O)c1ccc2cccc(O)c2c1 | 3.791
- C-H: [CH2]OC(=O)c1ccc2cccc(O)c2c1 + hydrogen atom, [H] | 4.296
- C-O: methoxy radical, C[O] + O=[C]c1ccc2cccc(O)c2c1 | 4.343
- C-C: CO[C]=O + Oc1cccc2cc[c]cc12 | 4.694
- C-O: COC(=O)c1ccc2ccc[c]c2c1 + hydroxyl radical, [OH] | 4.862
- C-H: COC(=O)c1[c]c2c(O)cccc2cc1 + hydrogen atom, [H] | 4.888
- C-H: COC(=O)c1ccc2c[c]cc(O)c2c1 + hydrogen atom, [H] | 4.890
- C-H: COC(=O)c1c[c]c2cccc(O)c2c1 + hydrogen atom, [H] | 4.918
- C-H: COC(=O)c1ccc2cc[c]c(O)c2c1 + hydrogen atom, [H] | 4.931
- C-H: COC(=O)c1[c]cc2cccc(O)c2c1 + hydrogen atom, [H] | 4.947
- C-H: COC(=O)c1ccc2[c]ccc(O)c2c1 + hydrogen atom, [H] | 4.950

CN(C)CC(=O)NCc1ccc(N)cc1:

- C-N: methyl radical, [CH3] + C[N]CC(=O)NCc1ccc(N)cc1 | 3.409
- C-N: C[N]C + [CH2]C(=O)NCc1ccc(N)cc1 | 3.411
- C-C: [CH2]N(C)C + Nc1ccc(CN[C]=O)cc1 | 3.555
- C-H: CN(C)CC(=O)N[CH]c1ccc(N)cc1 + hydrogen atom, [H] | 3.563
- C-N: CN(C)CC([NH])=O + [CH2]c1ccc(N)cc1 | 3.783
- C-H: CN(C)[CH]C(=O)NCc1ccc(N)cc1 + hydrogen atom, [H] | 3.806
- N-H: CN(C)CC(=O)NCc1ccc([NH])cc1 + hydrogen atom, [H] | 3.919
- C-H: [CH2]N(C)CC(=O)NCc1ccc(N)cc1 + hydrogen atom, [H] | 4.058
- C-C: [CH2]NC(=O)CN(C)C + Nc1cc[c]cc1 | 4.216
- C-N: CN(C)C[C]=O + [NH]Cc1ccc(N)cc1 | 4.311
- C-N: CN(C)CC(=O)NCc1cc[c]cc1 + amino radical, [NH2] | 4.512
- N-H: CN(C)CC(=O)[N]Cc1ccc(N)cc1 + hydrogen atom, [H] | 4.846
- C-H: CN(C)CC(=O)NCc1[c]cc(N)cc1 + hydrogen atom, [H] | 4.869
- C-H: CN(C)CC(=O)NCc1c[c]c(N)cc1 + hydrogen atom, [H] | 4.899